# Heats of reaction, calculated (gas phase, 298.15 K, from a machine-learned potential, ±0.7 kcal/mol)

reaction: reaction enthalpy (kcal/mol)
- CC1CC(C(F)F)NC1C -> FC(F)C1CC2CCC2N1 + [H][H]: 34.2
- CC(=O)NC(N)C(=O)O + NCO -> CC(=O)NC(N)C(=O)OCN + O: -1.9
- CS(=O)(=O)c1ccc(C(=O)O)s1 + O -> CS(=O)(=O)c1ccc(C=O)s1 + OO: 86.7